**Computed vibrations (gas phase, harmonic)**

**CC(=O)[C@@H]1[C@@H]2OCCC[C@@H]2CCC[C@H]1C=O, C13H20O3**

Vibrational wavenumbers, cm⁻¹: 28, 54, 78, 99, 115, 125, 126, 171, 206, 231, 269, 278, 306, 314, 352, 368, 408, 436, 483, 512, 530, 540, 597, 642, 666, 747, 771, 825, 843, 860, 874, 884, 900, 920, 941, 974, 984, 999, 1010, 1038, 1046, 1057, 1076, 1082, 1115, 1127, 1143, 1158, 1180, 1194, 1210, 1232, 1238, 1255, 1278, 1287, 1304, 1312, 1319, 1330, 1361, 1371, 1376, 1381, 1389, 1389, 1397, 1402, 1408, 1418, 1434, 1441, 1478, 1487, 1489, 1491, 1496, 1501, 1507, 1510, 1769, 1776, 2923, 2952, 2978, 3012, 3022, 3027, 3028, 3029, 3042, 3048, 3048, 3070, 3071, 3075, 3076, 3091, 3096, 3112, 3124, 3156
Zero-point energy: 830 kJ/mol
Entropy at 298.15 K (vibrations below 60 cm^-1 counted as 60): 515.6 J/(mol K)
Rotational constants (GHz): 0.776, 0.464, 0.355

**CC(=O)[C@@H]1[C@@H]2OCCC[C@H]2CCC[C@@H]1C=O, C13H20O3**

Vibrational wavenumbers, cm⁻¹: 51, 72, 105, 106, 111, 117, 157, 170, 198, 250, 258, 277, 314, 325, 349, 376, 393, 406, 457, 488, 509, 550, 571, 587, 704, 734, 760, 798, 850, 856, 871, 890, 902, 919, 948, 964, 972, 995, 1017, 1032, 1052, 1061, 1084, 1115, 1117, 1133, 1150, 1153, 1190, 1203, 1216, 1219, 1233, 1259, 1276, 1298, 1303, 1317, 1325, 1339, 1349, 1370, 1384, 1384, 1388, 1390, 1397, 1405, 1410, 1414, 1420, 1430, 1476, 1483, 1485, 1489, 1494, 1500, 1504, 1508, 1763, 1773, 2939, 2972, 2980, 3007, 3011, 3012, 3017, 3023, 3037, 3040, 3041, 3047, 3060, 3076, 3082, 3090, 3092, 3112, 3123, 3161
Zero-point energy: 829 kJ/mol
Entropy at 298.15 K (vibrations below 60 cm^-1 counted as 60): 511.3 J/(mol K)
Rotational constants (GHz): 0.593, 0.571, 0.393

**CC(=O)[C@@H]1[C@@H]2OCCC[C@H]2CCC[C@H]1C=O, C13H20O3**

Vibrational wavenumbers, cm⁻¹: 37, 72, 88, 99, 126, 140, 165, 172, 182, 223, 244, 262, 305, 346, 373, 386, 397, 408, 458, 492, 508, 534, 590, 600, 660, 731, 789, 808, 845, 858, 869, 879, 909, 934, 961, 979, 987, 1000, 1014, 1045, 1048, 1067, 1080, 1113, 1132, 1137, 1147, 1171, 1186, 1196, 1210, 1224, 1239, 1262, 1275, 1293, 1297, 1313, 1328, 1335, 1348, 1367, 1375, 1378, 1383, 1387, 1394, 1395, 1408, 1416, 1424, 1428, 1478, 1482, 1484, 1492, 1496, 1509, 1513, 1516, 1761, 1773, 2918, 2960, 2978, 3006, 3026, 3031, 3038, 3039, 3045, 3045, 3051, 3062, 3067, 3074, 3084, 3089, 3095, 3107, 3123, 3163
Zero-point energy: 830 kJ/mol
Entropy at 298.15 K (vibrations below 60 cm^-1 counted as 60): 511.8 J/(mol K)
Rotational constants (GHz): 0.757, 0.467, 0.359

**CC(=O)[C@@H]1[C@@H](CCO)[C@@H]1NC(=O)c1cnncc1Nc1csnn1, C14H16N6O3S**

Vibrational wavenumbers, cm⁻¹: 18, 35, 36, 45, 57, 60, 71, 103, 107, 126, 132, 141, 148, 166, 203, 209, 227, 254, 269, 290, 335, 348, 359, 374, 407, 419, 468, 484, 513, 528, 540, 572, 582, 588, 604, 632, 653, 679, 711, 716, 742, 772, 779, 786, 805, 822, 831, 870, 884, 895, 907, 916, 918, 968, 969, 983, 1004, 1007, 1029, 1048, 1056, 1098, 1100, 1118, 1135, 1149, 1160, 1173, 1194, 1213, 1232, 1239, 1260, 1268, 1280, 1311, 1324, 1337, 1363, 1376, 1388, 1396, 1412, 1420, 1440, 1470, 1478, 1482, 1482, 1493, 1495, 1508, 1554, 1575, 1610, 1644, 1727, 1738, 3016, 3029, 3043, 3084, 3095, 3114, 3140, 3166, 3175, 3182, 3201, 3227, 3265, 3496, 3610, 3752
Zero-point energy: 804 kJ/mol
Entropy at 298.15 K (vibrations below 60 cm^-1 counted as 60): 663.0 J/(mol K)
Rotational constants (GHz): 0.297, 0.159, 0.109

**CC(=O)[C@@H]1[C@H](CCO)[C@H]1NC(=O)c1cnncc1Nc1csnn1, C14H16N6O3S**

Vibrational wavenumbers, cm⁻¹: 13, 20, 32, 43, 49, 54, 64, 76, 107, 120, 128, 136, 151, 178, 184, 202, 249, 259, 271, 280, 324, 329, 368, 397, 415, 419, 470, 499, 525, 526, 547, 554, 600, 605, 634, 636, 643, 678, 707, 720, 742, 753, 766, 777, 811, 821, 831, 849, 887, 913, 914, 928, 931, 958, 961, 978, 1005, 1007, 1030, 1053, 1059, 1093, 1107, 1112, 1122, 1151, 1166, 1179, 1199, 1218, 1232, 1248, 1256, 1271, 1274, 1318, 1334, 1344, 1363, 1378, 1391, 1402, 1409, 1414, 1459, 1467, 1472, 1483, 1488, 1490, 1494, 1514, 1549, 1578, 1608, 1652, 1698, 1763, 2994, 3035, 3041, 3094, 3110, 3113, 3150, 3162, 3167, 3169, 3172, 3242, 3259, 3465, 3636, 3715
Zero-point energy: 804 kJ/mol
Entropy at 298.15 K (vibrations below 60 cm^-1 counted as 60): 668.4 J/(mol K)
Rotational constants (GHz): 0.373, 0.103, 0.084

**CC(=O)[C@@H]1[C@@H](CCO)CC[C@@]2(C(C)C)C[C@@H]([N+](=O)[O-])SC[C@@H]12, C16H27NO4S**

Vibrational wavenumbers, cm⁻¹: 36, 38, 51, 70, 88, 92, 105, 107, 125, 138, 151, 158, 168, 211, 231, 237, 255, 256, 264, 274, 296, 308, 318, 332, 366, 369, 400, 413, 428, 443, 467, 500, 504, 530, 540, 549, 588, 607, 641, 682, 701, 720, 770, 779, 815, 818, 848, 888, 891, 911, 922, 931, 946, 962, 976, 977, 997, 1002, 1023, 1030, 1046, 1052, 1079, 1090, 1098, 1109, 1115, 1124, 1151, 1167, 1182, 1192, 1203, 1220, 1225, 1243, 1254, 1265, 1275, 1280, 1288, 1300, 1301, 1306, 1322, 1346, 1351, 1357, 1366, 1369, 1379, 1385, 1386, 1396, 1400, 1404, 1405, 1414, 1430, 1461, 1479, 1480, 1484, 1488, 1490, 1496, 1498, 1507, 1513, 1517, 1530, 1538, 1608, 1757, 3019, 3026, 3028, 3033, 3034, 3036, 3041, 3045, 3047, 3052, 3059, 3060, 3065, 3070, 3082, 3084, 3092, 3095, 3103, 3105, 3107, 3112, 3117, 3120, 3124, 3150, 3850
Zero-point energy: 1113 kJ/mol
Entropy at 298.15 K (vibrations below 60 cm^-1 counted as 60): 654.1 J/(mol K)
Rotational constants (GHz): 0.367, 0.202, 0.170